Bond dissociation enthalpies of OC[SiH2]OCOc1ccccc1, calculated (gas phase, 298.15 K, machine-learned potential, ±2 kJ/mol)

bond	radicals formed	bond dissociation enthalpy (kJ/mol)
C-O	hydroxyl radical, [OH] + [CH2][SiH2]OCOc1ccccc1	368.6
C-Si	[CH2]O + [SiH2]OCOc1ccccc1	351.6
O-Si	OC[SiH2] + [O]COc1ccccc1	493.2
C-O	[O][SiH2]CO + [CH2]Oc1ccccc1	425.7
C-O	[CH2]O[SiH2]CO + phenoxy radical, [O]c1ccccc1	302.7
C-O	[O]CO[SiH2]CO + phenyl radical, [c]1ccccc1	420.6
O-H	[O]C[SiH2]OCOc1ccccc1 + hydrogen atom, [H]	411.2
C-H	O[CH][SiH2]OCOc1ccccc1 + hydrogen atom, [H]	368.6
Si-H	OC[SiH]OCOc1ccccc1 + hydrogen atom, [H]	391.7
C-H	OC[SiH2]O[CH]Oc1ccccc1 + hydrogen atom, [H]	413.0
C-H	OC[SiH2]OCOc1[c]cccc1 + hydrogen atom, [H]	474.3
C-H	OC[SiH2]OCOc1c[c]ccc1 + hydrogen atom, [H]	472.3
C-H	OC[SiH2]OCOc1cc[c]cc1 + hydrogen atom, [H]	475.7